Bonds broken and formed, computed (isolated molecules, 298.15 K, bond dissociation enthalpies in kJ/mol, from a machine-learned potential, ±2 kJ/mol)

C=C(C)CN(C)C=COC + F -> COC=CF + C=C(C)CNC
Broken: C-N in C=C(C)CN(C)C=COC 381.0, F-H in F 570.3
Formed: C-F in COC=CF 500.1, N-H in C=C(C)CNC 395.1
ΔH = 951.3 - 895.2 = 56.1 kJ/mol

C=CCC=CN(C)C + ClCl -> C=CC(Cl)C=CN(C)C + Cl
Broken: C-H in C=CCC=CN(C)C 307.3, Cl-Cl in ClCl 242.0
Formed: C-Cl in C=CC(Cl)C=CN(C)C 247.1, H-Cl in Cl 431.1
ΔH = 549.3 - 678.2 = -128.9 kJ/mol